Reaction thermochemistry (calculated, isolated molecules, 298.15 K, from a machine-learned potential, ±3 kJ/mol):

reaction,ΔH (kJ/mol),Gibbs energy of reaction (kJ/mol),log10 K
OCCc1cc(O)on1 + ClCl (chlorine) -> OCCc1noc(O)c1Cl + Cl (hydrogen chloride),-101,-99,17.4
OCCc1cc(O)on1 + C (methane) -> CCc1cc(O)on1 + CO (methanol),28,17,-2.9
OCCc1cc(O)on1 + ClCl (chlorine) -> Oc1cc(CC(O)Cl)no1 + Cl (hydrogen chloride),-144,-141,24.7
OCCc1cc(O)on1 -> O=CCc1cc(O)on1 + [H][H] (hydrogen),82,43,-7.5
OCCc1cc(O)on1 + O[N+](=O)[O-] (nitric acid) -> O=[N+]([O-])c1c(CCO)noc1O + O (water),-131,-122,21.4
OCCc1cc(O)on1 + C (methane) -> CCO (ethanol) + Cc1cc(O)on1,14,2,-0.4
OCCc1cc(O)on1 -> C=Cc1cc(O)on1 + O (water),34,-13,2.3
OCCc1cc(O)on1 + ClCl (chlorine) -> OCC(Cl)c1cc(O)on1 + Cl (hydrogen chloride),-120,-117,20.6
C#CCC(C)(C)OB(O)c1csnn1 + ClCl (chlorine) -> C#CC(Cl)C(C)(C)OB(O)c1csnn1 + Cl (hydrogen chloride),-76,-72,12.7
C#CCC(C)(C)OB(O)c1csnn1 + C (methane) -> C#CCC(C)OB(O)c1csnn1 + CC (ethane),23,17,-3.0
C#CCC(C)(C)OB(O)c1csnn1 + ClCl (chlorine) -> C#CCC(C)(C)OB(O)c1nnsc1Cl + Cl (hydrogen chloride),-88,-84,14.7
C#CCC(C)(C)OB(O)c1csnn1 + [H][H] (hydrogen) -> C=CCC(C)(C)OB(O)c1csnn1,-167,-130,22.8
C#CCC(C)(C)OB(O)c1csnn1 + ClCl (chlorine) -> C#CCC(C)(CCl)OB(O)c1csnn1 + Cl (hydrogen chloride),-85,-83,14.5
C#CCC(C)(C)OB(O)c1csnn1 + C (methane) -> C#CC (propyne) + CC(C)(C)OB(O)c1csnn1,7,1,-0.2
C#CCC(C)(C)OB(O)c1csnn1 + O[N+](=O)[O-] (nitric acid) -> C#CCC(C)(C)OB(O)c1nnsc1[N+](=O)[O-] + O (water),-62,-55,9.6
CCCC(O)C[N+](=O)[O-] -> CCCC=C[N+](=O)[O-] + O (water),51,2,-0.3
CCCC(O)C[N+](=O)[O-] -> CCCC(=O)C[N+](=O)[O-] + [H][H] (hydrogen),79,39,-6.8
CCCC(O)C[N+](=O)[O-] + 3 [H][H] (hydrogen) -> CCCC(O)CN + 2 O (water),-436,-422,73.9
CCCC(O)C[N+](=O)[O-] -> CCC=CC[N+](=O)[O-] + O (water),50,1,-0.3
CCCC(O)C[N+](=O)[O-] + ClCl (chlorine) -> O=[N+]([O-])CC(O)CCCCl + Cl (hydrogen chloride),-122,-119,20.8
CCCC(O)C[N+](=O)[O-] + C (methane) -> CC(O)C[N+](=O)[O-] + CCC (propane),11,5,-0.9
CCCC(O)C[N+](=O)[O-] + ClCl (chlorine) -> CCC(Cl)C(O)C[N+](=O)[O-] + Cl (hydrogen chloride),-123,-119,20.9
CC(C(=O)NCCl)C(C)(C)C + O (water) -> CC(C(=O)NCO)C(C)(C)C + Cl (hydrogen chloride),6,9,-1.5
CC(C(=O)NCCl)C(C)(C)C + C (methane) -> CC(=O)NCCl + CCC(C)(C)C,21,8,-1.4
CC(C(=O)NCCl)C(C)(C)C + ClCl (chlorine) -> CC(C(=O)NC(Cl)Cl)C(C)(C)C + Cl (hydrogen chloride),-108,-105,18.5
CC(C(=O)NCCl)C(C)(C)C + O (water) -> CC(C(=O)O)C(C)(C)C + NCCl,11,4,-0.7
CC(C(=O)NCCl)C(C)(C)C + ClCl (chlorine) -> CC(C)(C)C(C)(Cl)C(=O)NCCl + Cl (hydrogen chloride),-125,-120,21.0
CC(C)(C)CNc1cccc(C(C)(C)C)c1 + ClCl (chlorine) -> CC(C)(C)CNc1cccc(C(C)(C)C)c1Cl + Cl (hydrogen chloride),-113,-109,19.2
CC(C)(C)CNc1cccc(C(C)(C)C)c1 + ClCl (chlorine) -> CC(C)(C)CNc1cccc(C(C)(C)CCl)c1 + Cl (hydrogen chloride),-121,-118,20.7
CC(C)(C)CNc1cccc(C(C)(C)C)c1 + ClCl (chlorine) -> CC(C)(C)CNc1cc(Cl)cc(C(C)(C)C)c1 + Cl (hydrogen chloride),-127,-126,22.0
CC(C)(C)CNc1cccc(C(C)(C)C)c1 + ClCl (chlorine) -> CC(C)(CCl)CNc1cccc(C(C)(C)C)c1 + Cl (hydrogen chloride),-120,-116,20.4
CC(C)(C)CNc1cccc(C(C)(C)C)c1 + C (methane) -> CC (ethane) + CC(C)c1cccc(NCC(C)(C)C)c1,16,7,-1.3
CC(C)(C)CNc1cccc(C(C)(C)C)c1 + O[N+](=O)[O-] (nitric acid) -> CC(C)(C)CNc1cccc(C(C)(C)C)c1[N+](=O)[O-] + O (water),-106,-98,17.2
CC(C)(C)CNc1cccc(C(C)(C)C)c1 + O[N+](=O)[O-] (nitric acid) -> CC(C)(C)CNc1ccc([N+](=O)[O-])c(C(C)(C)C)c1 + O (water),-105,-100,17.4
c1ccc(C2COOO2)cc1 + ClCl (chlorine) -> Clc1ccc(C2COOO2)cc1 + Cl (hydrogen chloride),-122,-120,20.9
c1ccc(C2COOO2)cc1 + ClCl (chlorine) -> Clc1cccc(C2COOO2)c1 + Cl (hydrogen chloride),-121,-119,20.8
c1ccc(C2COOO2)cc1 + O[N+](=O)[O-] (nitric acid) -> O=[N+]([O-])c1cccc(C2COOO2)c1 + O (water),-124,-118,20.6
c1ccc(C2COOO2)cc1 + ClCl (chlorine) -> ClC1(c2ccccc2)COOO1 + Cl (hydrogen chloride),-126,-121,21.1
c1ccc(C2COOO2)cc1 + ClCl (chlorine) -> ClC1OOOC1c1ccccc1 + Cl (hydrogen chloride),-131,-127,22.3
c1ccc(C2COOO2)cc1 + O[N+](=O)[O-] (nitric acid) -> O=[N+]([O-])c1ccccc1C1COOO1 + O (water),-119,-111,19.4